Bond dissociation enthalpies, computed (isolated molecules, 298.15 K, from a machine-learned potential, ±0.02 eV):

**C=CCC(C)CC(F)(F)F**

bond: radicals formed; bond dissociation enthalpy (eV)
C-C: vinyl radical ([CH]=C) + [CH2]C(C)CC(F)(F)F; 4.384
C-C: allyl radical ([CH2]C=C) + C[CH]CC(F)(F)F; 3.176
C-C: C=CC[CH]CC(F)(F)F + methyl radical ([CH3]); 3.838
C-C: C=CC[CH]C + [CH2]C(F)(F)F; 3.963
C-C: [CH2]C(C)CC=C + F[C](F)F; 4.383
C-F: C=CCC(C)C[C](F)F + fluorine atom ([F]); 5.505
C-H: [CH]=CCC(C)CC(F)(F)F + hydrogen atom ([H]); 4.843
C-H: C=[C]CC(C)CC(F)(F)F + hydrogen atom ([H]); 4.669
C-H: C=C[CH]C(C)CC(F)(F)F + hydrogen atom ([H]); 3.734
C-H: C=CC[C](C)CC(F)(F)F + hydrogen atom ([H]); 4.198
C-H: [CH2]C(CC=C)CC(F)(F)F + hydrogen atom ([H]); 4.420
C-H: C=CCC(C)[CH]C(F)(F)F + hydrogen atom ([H]); 4.424

**C=CCC(C)CC(N)=O**

C-C: vinyl radical ([CH]=C) + [CH2]C(C)CC(N)=O; 4.385
C-C: allyl radical ([CH2]C=C) + C[CH]CC(N)=O; 3.209
C-C: C=CC[CH]CC(N)=O + methyl radical ([CH3]); 3.878
C-C: C=CC[CH]C + [CH2]C(N)=O; 3.725
C-C: [CH2]C(C)CC=C + N[C]=O; 3.817
C-N: C=CCC(C)C[C]=O + amino radical ([NH2]); 4.270
C-H: [CH]=CCC(C)CC(N)=O + hydrogen atom ([H]); 4.815
C-H: C=[C]CC(C)CC(N)=O + hydrogen atom ([H]); 4.652
C-H: C=C[CH]C(C)CC(N)=O + hydrogen atom ([H]); 3.741
C-H: C=CC[C](C)CC(N)=O + hydrogen atom ([H]); 4.219
C-H: [CH2]C(CC=C)CC(N)=O + hydrogen atom ([H]); 4.403
C-H: C=CCC(C)[CH]C(N)=O + hydrogen atom ([H]); 4.131
N-H: C=CCC(C)CC([NH])=O + hydrogen atom ([H]); 4.857